## Electron affinities of radicals (computed, isolated molecules, 298.15 K, machine-learned potential, ±0.02 eV)

| radical | anion | electron affinity (eV) |
| --- | --- | --- |
| O=C([CH]Br)c1cccc(Br)c1 | O=C([CH-]Br)c1cccc(Br)c1 | 2.576 |